# Bonds broken and formed (computed, isolated molecules, 298.15 K, bond dissociation enthalpies in kcal/mol, ±0.5 kcal/mol)

FC(F)(F)C1CCN(Cl)CC1 + N (ammonia) → NCl + FC(F)(F)C1CCNCC1; broken Cl-N in FC(F)(F)C1CCN(Cl)CC1 59.4, N-H in N (ammonia) 107.2; formed Cl-N in NCl 61.3, N-H in FC(F)(F)C1CCNCC1 96.1; ΔH 166.6 - 157.4 = 9.2 kcal/mol